Conformers (calculated, isolated molecules, atoms numbered as in the SMILES, hydrogens last, ±0.004 eV)

**CC(=O)OCO/C=C\N**

conformer: shape | ΔE (eV)
1: C1-C2-O4-C5 -173°; C2-O4-C5-O6 73°; O4-C5-O6-C7 62°; C5-O6-C7-C8 -113°; C7-C8-N9-H17 -147° | 0.000
2: C1-C2-O4-C5 175°; C2-O4-C5-O6 -100°; O4-C5-O6-C7 75°; C5-O6-C7-C8 -154°; C7-C8-N9-H17 -145° | 0.032
3: C1-C2-O4-C5 176°; C2-O4-C5-O6 -83°; O4-C5-O6-C7 -70°; C5-O6-C7-C8 -154°; C7-C8-N9-H17 -147° | 0.047
4: C1-C2-O4-C5 177°; C2-O4-C5-O6 -76°; O4-C5-O6-C7 169°; C5-O6-C7-C8 -96°; C7-C8-N9-H17 20°; hydrogen bond N9-H···O3 2.13 Å | 0.064
5: C1-C2-O4-C5 180°; C2-O4-C5-O6 180°; O4-C5-O6-C7 -73°; C5-O6-C7-C8 -149°; C7-C8-N9-H17 -19° | 0.088

**CC#CC(C[N+](=O)[O-])(OC)OC**

1: C3-C4-C5-N6 63°; C4-C5-N6-O7 89°; C3-C4-O9-C10 -57°; C3-C4-O11-C12 179° | 0.000
2: C3-C4-C5-N6 -175°; C4-C5-N6-O7 -94°; C3-C4-O9-C10 54°; C3-C4-O11-C12 64° | 0.057
3: C3-C4-C5-N6 55°; C4-C5-N6-O7 -97°; C3-C4-O9-C10 -62°; C3-C4-O11-C12 -20° | 0.069
4: C3-C4-C5-N6 -53°; C4-C5-N6-O7 92°; C3-C4-O9-C10 178°; C3-C4-O11-C12 -53° | 0.079
5: C3-C4-C5-N6 54°; C4-C5-N6-O7 87°; C3-C4-O9-C10 55°; C3-C4-O11-C12 -178° | 0.081

**O=C(Cn1ccnc1)[C@H]1Cc2nccnc2[C@H]2CCCC[C@@H]2S1**

1: O1-C2-C3-N4 160°; C2-C3-N4-C5 90°; O1-C2-C9-C10 -24°; C16 on C17 equatorial; S23 on C22 equatorial | 0.000
2: O1-C2-C3-N4 148°; C2-C3-N4-C5 -62°; O1-C2-C9-C10 -20°; C16 on C17 equatorial; S23 on C22 equatorial | 0.024
3: O1-C2-C3-N4 -24°; C2-C3-N4-C5 -77°; O1-C2-C9-C10 -25°; C16 on C17 equatorial; S23 on C22 equatorial | 0.055
4: O1-C2-C3-N4 -16°; C2-C3-N4-C5 78°; O1-C2-C9-C10 -27°; C16 on C17 equatorial; S23 on C22 equatorial | 0.061

**O=C(Cn1ccnc1)[C@H]1Cc2nccnc2[C@@H]2CCCC[C@H]2S1**

1: O1-C2-C3-N4 -137°; C2-C3-N4-C5 58°; O1-C2-C9-C10 -129°; C16 on C17 equatorial; S23 on C22 equatorial | 0.000
2: O1-C2-C3-N4 -137°; C2-C3-N4-C5 59°; O1-C2-C9-C10 -127°; C16 on C17 equatorial; S23 on C22 equatorial | 0.000
3: O1-C2-C3-N4 132°; C2-C3-N4-C5 -65°; O1-C2-C9-C10 -10°; C16 on C17 equatorial; S23 on C22 equatorial | 0.028
4: O1-C2-C3-N4 -140°; C2-C3-N4-C5 -120°; O1-C2-C9-C10 -127°; C16 on C17 equatorial; S23 on C22 equatorial | 0.028
5: O1-C2-C3-N4 144°; C2-C3-N4-C5 -70°; O1-C2-C9-C10 -16° | 0.040

**O=C(Cn1ccnc1)[C@H]1Cc2nccnc2[C@@H]2CCCC[C@@H]2S1**

1: O1-C2-C3-N4 158°; C2-C3-N4-C5 -73°; O1-C2-C9-C10 -23°; C16 on C17 equatorial; S23 on C22 axial | 0.000
2: O1-C2-C3-N4 -26°; C2-C3-N4-C5 -79°; O1-C2-C9-C10 -25°; C16 on C17 equatorial; S23 on C22 axial | 0.064
3: O1-C2-C3-N4 -22°; C2-C3-N4-C5 -78°; O1-C2-C9-C10 -26°; C16 on C17 equatorial; S23 on C22 axial | 0.064
4: O1-C2-C3-N4 147°; C2-C3-N4-C5 -69°; O1-C2-C9-C10 -15°; C16 on C17 axial; S23 on C22 equatorial | 0.085

**C#C[C@H](OC)[C@H](C#CC#CNO)[C@@H]1C[C@H](CO)C1**

1: C2-C3-O4-C5 66°; C2-C3-C6-C7 -58°; C10-N11-O12-H26 -114°; C3-C6-C13-C14 171°; C14-C15-C16-O17 -174° | 0.000
2: C2-C3-O4-C5 66°; C2-C3-C6-C7 -58°; C10-N11-O12-H26 115°; C3-C6-C13-C14 172°; C14-C15-C16-O17 -170° | 0.005
3: C2-C3-O4-C5 64°; C2-C3-C6-C7 60°; C10-N11-O12-H26 -114°; C3-C6-C13-C14 -64°; C14-C15-C16-O17 -51° | 0.019
4: C2-C3-O4-C5 66°; C2-C3-C6-C7 -58°; C10-N11-O12-H26 -114°; C3-C6-C13-C14 171°; C14-C15-C16-O17 -53° | 0.022
5: C2-C3-O4-C5 65°; C2-C3-C6-C7 60°; C10-N11-O12-H26 -116°; C3-C6-C13-C14 -66°; C14-C15-C16-O17 -174° | 0.037